**Calculated bond strengths of N#CC(C=O)COC(F)(F)F (isolated molecules, 298.15 K, from a machine-learned potential, ±0.5 kcal/mol)**

bond	radicals formed	bond dissociation enthalpy (kcal/mol)
C-C	N#C[CH]COC(F)(F)F + formyl radical, [CH]=O	72.6
C-C	N#C[CH]C=O + [CH2]OC(F)(F)F	75.1
C-H	N#C[C](C=O)COC(F)(F)F + hydrogen atom, [H]	86.3
C-H	N#CC([C]=O)COC(F)(F)F + hydrogen atom, [H]	92.1
C-O	[CH2]C(C#N)C=O + [O]C(F)(F)F	96.8
C-H	N#CC([CH]OC(F)(F)F)C=O + hydrogen atom, [H]	100.2
C-O	N#CC(C=O)C[O] + F[C](F)F	103.7
C-C	[C]#N + O=C[CH]COC(F)(F)F	106.4
C-F	N#CC(C=O)CO[C](F)F + fluorine atom, [F]	128.2